Reaction enthalpies from bond strengths (computed, isolated molecules, 298.15 K, bond dissociation enthalpies in kcal/mol, ±0.5 kcal/mol)

CC#CC1CNC1=O + O (water) → O=C1NCC1O + C#CC (propyne); broken C-C in CC#CC1CNC1=O 123.9, O-H in O (water) 118.6; formed C-O in O=C1NCC1O 94.4, C-H in C#CC (propyne) 133.4; ΔH 242.5 - 227.8 = 14.7 kcal/mol

N=Cc1ccncc1 + OO (hydrogen peroxide) → N=C(O)c1ccncc1 + O (water); broken C-H in N=Cc1ccncc1 97.5, O-O in OO (hydrogen peroxide) 50.1; formed C-O in N=C(O)c1ccncc1 107.0, H-O in O (water) 118.6; ΔH 147.6 - 225.6 = -78.0 kcal/mol